## Reaction energies, computed (gas phase, 298.15 K, machine-learned potential, ±3 kJ/mol)

| reaction | ΔH (kJ/mol) |
| --- | --- |
| FC(F)C1CCCCO1 + ClCl (chlorine) = FC(F)C1CC(Cl)CCO1 + Cl (hydrogen chloride) | -131 |
| FC(F)C1CCCCO1 + ClCl (chlorine) = FC(F)C1(Cl)CCCCO1 + Cl (hydrogen chloride) | -138 |
| Fc1c[nH]c(-c2ccccc2)n1 + O[N+](=O)[O-] (nitric acid) = O=[N+]([O-])c1ccc(-c2nc(F)c[nH]2)cc1 + O (water) | -126 |
| Fc1c[nH]c(-c2ccccc2)n1 + ClCl (chlorine) = Fc1c[nH]c(-c2ccc(Cl)cc2)n1 + Cl (hydrogen chloride) | -122 |